Calculated bonds broken and formed (isolated molecules, 298.15 K, bond dissociation enthalpies in kcal/mol, from a machine-learned potential, ±0.6 kcal/mol):

COCOC(=O)c1cccc(Br)c1 + hydrogen sulfide (S) → COCS + O=C(O)c1cccc(Br)c1; broken C-O in COCOC(=O)c1cccc(Br)c1 90.4, S-H in hydrogen sulfide (S) 90.9; formed C-S in COCS 72.4, O-H in O=C(O)c1cccc(Br)c1 110.0; ΔH 181.3 - 182.4 = -1.1 kcal/mol